## Calculated enthalpies of homolysis (gas phase, 298.15 K, ±2 kJ/mol)

### CNc1n[nH]cc1O

bond	radicals formed	enthalpy of homolysis (kJ/mol)
C-N	[CH3] (methyl radical) + [NH]c1n[nH]cc1O	277.1
C-N	C[NH] + Oc1[c]n[nH]c1	443.3
C-O	CNc1[c]c[nH]n1 + [OH] (hydroxyl radical)	472.3
C-H	[CH2]Nc1n[nH]cc1O + [H] (hydrogen atom)	388.7
N-H	C[N]c1n[nH]cc1O + [H] (hydrogen atom)	343.9
N-H	CNC1=N[N]C=C1O + [H] (hydrogen atom)	367.2
C-H	CNc1n[nH][c]c1O + [H] (hydrogen atom)	501.9
O-H	CNc1n[nH]cc1[O] + [H] (hydrogen atom)	309.3

### OCCCCCOc1ccccc1

bond	radicals formed	enthalpy of homolysis (kJ/mol)
C-O	[OH] (hydroxyl radical) + [CH2]CCCCOc1ccccc1	393.8
C-C	[CH2]O + [CH2]CCCOc1ccccc1	360.7
C-C	[CH2]CO + [CH2]CCOc1ccccc1	374.0
C-C	[CH2]CCO + [CH2]COc1ccccc1	377.9
C-C	[CH2]CCCO + [CH2]Oc1ccccc1	369.3
C-O	[CH2]CCCCO + [O]c1ccccc1 (phenoxy radical)	283.0
C-O	[O]CCCCCO + [c]1ccccc1 (phenyl radical)	425.0
O-H	[O]CCCCCOc1ccccc1 + [H] (hydrogen atom)	438.9
C-H	O[CH]CCCCOc1ccccc1 + [H] (hydrogen atom)	388.3
C-H	OC[CH]CCCOc1ccccc1 + [H] (hydrogen atom)	411.8
C-H	OCC[CH]CCOc1ccccc1 + [H] (hydrogen atom)	409.2
C-H	OCCC[CH]COc1ccccc1 + [H] (hydrogen atom)	412.5
C-H	OCCCC[CH]Oc1ccccc1 + [H] (hydrogen atom)	402.2
C-H	OCCCCCOc1[c]cccc1 + [H] (hydrogen atom)	471.6
C-H	OCCCCCOc1c[c]ccc1 + [H] (hydrogen atom)	471.8
C-H	OCCCCCOc1cc[c]cc1 + [H] (hydrogen atom)	475.9

### COc1ccc(C=CC=CC=O)cc1

bond	radicals formed	enthalpy of homolysis (kJ/mol)
C-O	[CH3] (methyl radical) + [O]c1ccc(C=CC=CC=O)cc1	256.7
C-O	C[O] (methoxy radical) + O=CC=CC=Cc1cc[c]cc1	429.7
C-C	COc1cc[c]cc1 + [CH]=CC=CC=O	503.6
C-C	[CH]=Cc1ccc(OC)cc1 + [CH]=CC=O	502.6
C-C	[CH]=CC=Cc1ccc(OC)cc1 + [CH]=O (formyl radical)	420.4
C-H	[CH2]Oc1ccc(C=CC=CC=O)cc1 + [H] (hydrogen atom)	410.3
C-H	COc1[c]cc(C=CC=CC=O)cc1 + [H] (hydrogen atom)	471.8
C-H	COc1c[c]c(C=CC=CC=O)cc1 + [H] (hydrogen atom)	469.2
C-H	COc1ccc([C]=CC=CC=O)cc1 + [H] (hydrogen atom)	442.3
C-H	COc1ccc(C=[C]C=CC=O)cc1 + [H] (hydrogen atom)	419.7
C-H	COc1ccc(C=C[C]=CC=O)cc1 + [H] (hydrogen atom)	413.8
C-H	COc1ccc(C=CC=[C]C=O)cc1 + [H] (hydrogen atom)	474.5
C-H	COc1ccc(C=CC=C[C]=O)cc1 + [H] (hydrogen atom)	377.6

### CSC1CCCC1Cl

bond	radicals formed	enthalpy of homolysis (kJ/mol)
C-S	[CH3] (methyl radical) + [S]C1CCCC1Cl	310.9
C-S	C[S] + ClC1[CH]CCC1	290.2
C-Cl	CSC1[CH]CCC1 + [Cl] (chlorine atom)	348.7
C-H	[CH2]SC1CCCC1Cl + [H] (hydrogen atom)	391.8
C-H	CS[C]1CCCC1Cl + [H] (hydrogen atom)	368.7
C-H	CSC1[CH]CCC1Cl + [H] (hydrogen atom)	401.6
C-H	CSC1C[CH]CC1Cl + [H] (hydrogen atom)	406.5
C-H	CSC1CC[CH]C1Cl + [H] (hydrogen atom)	404.8
C-H	CSC1CCC[C]1Cl + [H] (hydrogen atom)	400.7

### O=C(NCO)NCCc1ccccc1

bond	radicals formed	enthalpy of homolysis (kJ/mol)
C-N	O=[C]NCCc1ccccc1 + [NH]CO	405.7
C-N	[NH]C(=O)NCCc1ccccc1 + [CH2]O	394.5
C-O	[CH2]NC(=O)NCCc1ccccc1 + [OH] (hydroxyl radical)	394.7
C-N	O=[C]NCO + [NH]CCc1ccccc1	410.8
C-N	[NH]C(=O)NCO + [CH2]Cc1ccccc1	395.2
C-C	[CH2]NC(=O)NCO + [CH2]c1ccccc1 (benzyl radical)	306.7
C-C	[CH2]CNC(=O)NCO + [c]1ccccc1 (phenyl radical)	439.4
N-H	O=C([N]CO)NCCc1ccccc1 + [H] (hydrogen atom)	436.8
C-H	O=C(N[CH]O)NCCc1ccccc1 + [H] (hydrogen atom)	397.3
O-H	[O]CNC(=O)NCCc1ccccc1 + [H] (hydrogen atom)	452.4
N-H	O=C([N]CCc1ccccc1)NCO + [H] (hydrogen atom)	439.2
C-H	O=C(N[CH]Cc1ccccc1)NCO + [H] (hydrogen atom)	395.0
C-H	O=C(NCO)NC[CH]c1ccccc1 + [H] (hydrogen atom)	379.5
C-H	O=C(NCO)NCCc1[c]cccc1 + [H] (hydrogen atom)	470.5
C-H	O=C(NCO)NCCc1c[c]ccc1 + [H] (hydrogen atom)	470.9
C-H	O=C(NCO)NCCc1cc[c]cc1 + [H] (hydrogen atom)	472.6

### Cc1c[nH]c([N+](=O)[O-])n1

bond	radicals formed	enthalpy of homolysis (kJ/mol)
C-C	[CH3] (methyl radical) + O=[N+]([O-])c1n[c]c[nH]1	464.8
C-H	[CH2]c1c[nH]c([N+](=O)[O-])n1 + [H] (hydrogen atom)	385.0
C-H	Cc1[c][nH]c([N+](=O)[O-])n1 + [H] (hydrogen atom)	505.0
N-H	CC1=C[N]C([N+](=O)[O-])=N1 + [H] (hydrogen atom)	409.5
C-N	Cc1c[nH][c]n1 + O=[N+][O-]	309.9

### CN(C)CC(=O)N(C)CB(O)O

bond	radicals formed	enthalpy of homolysis (kJ/mol)
C-N	[CH3] (methyl radical) + C[N]CC(=O)N(C)CB(O)O	335.7
C-N	C[N]C + [CH2]C(=O)N(C)CB(O)O	318.1
C-C	[CH2]N(C)C + CN([C]=O)CB(O)O	331.1
C-N	CN(C)C[C]=O + C[N]CB(O)O	378.2
C-N	CN(C)CC(=O)[N]CB(O)O + [CH3] (methyl radical)	372.1
C-N	C[N]C(=O)CN(C)C + [CH2]B(O)O	371.4
C-B	[CH2]N(C)C(=O)CN(C)C + O[B]O	413.6
B-O	CN(C)CC(=O)N(C)C[B]O + [OH] (hydroxyl radical)	628.2
C-H	[CH2]N(C)CC(=O)N(C)CB(O)O + [H] (hydrogen atom)	393.3
C-H	CN(C)[CH]C(=O)N(C)CB(O)O + [H] (hydrogen atom)	350.2
C-H	[CH2]N(CB(O)O)C(=O)CN(C)C + [H] (hydrogen atom)	387.9
C-H	CN(C)CC(=O)N(C)[CH]B(O)O + [H] (hydrogen atom)	365.7
O-H	CN(C)CC(=O)N(C)CB([O])O + [H] (hydrogen atom)	473.8

### COC(=O)C1COC(C(C)=O)C1

bond	radicals formed	enthalpy of homolysis (kJ/mol)
C-O	[CH3] (methyl radical) + CC(=O)C1CC(C([O])=O)CO1	371.8
C-O	C[O] (methoxy radical) + CC(=O)C1CC([C]=O)CO1	424.5
C-C	CO[C]=O + CC(=O)C1C[CH]CO1	386.3
C-C	COC(=O)C1C[CH]OC1 + C[C]=O (acetyl radical)	332.7
C-C	COC(=O)C1COC([C]=O)C1 + [CH3] (methyl radical)	360.2
C-H	[CH2]OC(=O)C1COC(C(C)=O)C1 + [H] (hydrogen atom)	419.0
C-H	COC(=O)[C]1COC(C(C)=O)C1 + [H] (hydrogen atom)	386.6
C-H	COC(=O)C1[CH]OC(C(C)=O)C1 + [H] (hydrogen atom)	396.2
C-H	COC(=O)C1CO[C](C(C)=O)C1 + [H] (hydrogen atom)	341.8
C-H	[CH2]C(=O)C1CC(C(=O)OC)CO1 + [H] (hydrogen atom)	403.6
C-H	COC(=O)C1[CH]C(C(C)=O)OC1 + [H] (hydrogen atom)	414.2